# Effects of one substituent, computed (gas phase, 298.15 K, from a machine-learned potential, ±0.03 eV)

## Bond dissociation enthalpy

| substituent | molecule | product | bond dissociation enthalpy (eV) |
| --- | --- | --- | --- |
| cyclopropyl | Clc1ccc(C2CC2)o1 | Clc1c[c]c(C2CC2)o1 + [H] | 5.189 |
| aminomethyl | NCc1ccc(Cl)o1 | NCc1[c]cc(Cl)o1 + [H] | 5.198 |
| hydroxymethyl | OCc1ccc(Cl)o1 | OCc1[c]cc(Cl)o1 + [H] | 5.207 |
| amino | Nc1ccc(Cl)o1 | Nc1[c]cc(Cl)o1 + [H] | 5.230 |
| phosphono | O=P(O)(O)c1ccc(Cl)o1 | O=P(O)(O)c1[c]cc(Cl)o1 + [H] | 5.252 |

| substituent | molecule | product | bond dissociation enthalpy (eV) |
| --- | --- | --- | --- |
| H | CC(=S)OCS(C)(=O)=O | CC([O])=S + [CH2]S(C)(=O)=O | 2.668 |
| ethyl | CCCC(=S)OCS(C)(=O)=O | CCCC([O])=S + [CH2]S(C)(=O)=O | 2.673 |
| 2-thienyl | CS(=O)(=O)COC(=S)Cc1cccs1 | [CH2]S(C)(=O)=O + [O]C(=S)Cc1cccs1 | 2.688 |
| fluoromethyl | CS(=O)(=O)COC(=S)CCF | [CH2]S(C)(=O)=O + [O]C(=S)CCF | 2.703 |
| formyl | CS(=O)(=O)COC(=S)CC=O | [CH2]S(C)(=O)=O + [O]C(=S)CC=O | 2.745 |

## Oxidation of the C(=O)-H group with hydrogen peroxide with OO

| substituent | molecule | product | reaction enthalpy (eV) |
| --- | --- | --- | --- |
| methoxycarbonyl | COC(=O)CC(C=O)c1ccc(C)cc1 | COC(=O)CC(C(=O)O)c1ccc(C)cc1 + O | -3.811 |
| isopropenyl | C=C(C)CC(C=O)c1ccc(C)cc1 | C=C(C)CC(C(=O)O)c1ccc(C)cc1 + O | -3.811 |
| cyclobutyl | Cc1ccc(C(C=O)CC2CCC2)cc1 | Cc1ccc(C(CC2CCC2)C(=O)O)cc1 + O | -3.810 |
| H | Cc1ccc(C(C)C=O)cc1 | Cc1ccc(C(C)C(=O)O)cc1 + O | -3.808 |
| dihydroxyboryl | Cc1ccc(C(C=O)CB(O)O)cc1 | Cc1ccc(C(CB(O)O)C(=O)O)cc1 + O | -3.785 |